Bonds broken and formed, computed (isolated molecules, 298.15 K, bond dissociation enthalpies in kcal/mol, from a machine-learned potential, ±0.5 kcal/mol):

CC(C)(C)CNC(=O)C(N)CO + [H][H] → CC(C)(C)CNC(=O)CN + CO; broken C-C in CC(C)(C)CNC(=O)C(N)CO 77.4, H-H in [H][H] 104.1; formed C-H in CC(C)(C)CNC(=O)CN 86.3, C-H in CO 96.0; ΔH 181.5 - 182.3 = -0.8 kcal/mol

COC(=O)COCC=O + CCl → C + COC(=O)COC(Cl)C=O; broken H-C in COC(=O)COCC=O 84.4, C-Cl in CCl 83.6; formed H-C in C 104.7, C-Cl in COC(=O)COC(Cl)C=O 70.5; ΔH 168.0 - 175.2 = -7.2 kcal/mol